Distorted molecules: calculated positions (bohr) and forces (hartree/bohr, ±0.00018); atoms in the order of the SMILES, hydrogens last

# N#C[C@@H](Cc1ccc(C(F)(F)F)cc1)[C@H]1CO1

Energy above the relaxed shape: 0.1562 hartree

27
positions, forces
N -4.509 -1.609 -5.024 0.0283 -0.0229 0.1579
C -4.051 -2.027 -2.724 -0.0207 0.0193 -0.1921
C -3.335 -3.000 -0.330 -0.0754 -0.0375 0.0653
C -0.717 -3.596 0.324 0.0644 -0.0418 -0.1023
C 1.041 -1.445 -0.177 0.0020 -0.0020 0.0292
C 1.819 -0.268 1.950 0.0496 0.0826 -0.0293
C 3.417 2.020 1.627 0.0173 -0.0207 0.0250
C 4.410 2.660 -0.725 -0.0473 0.0135 -0.0065
C 5.947 5.127 -1.302 0.0073 -0.0829 0.0730
F 8.109 4.335 -2.397 -0.0105 0.0258 -0.0151
F 6.763 5.843 1.160 -0.0163 0.0228 -0.0465
F 4.675 6.809 -2.608 0.0211 0.0044 0.0101
C 3.386 1.266 -2.844 0.1298 0.1416 -0.0209
C 2.033 -0.659 -2.514 -0.0972 -0.1267 -0.0294
C -4.124 -1.000 1.517 -0.0560 0.0969 0.0282
C -6.691 -1.036 2.839 0.0135 0.0179 0.0016
O -4.088 -1.255 4.159 -0.0364 -0.0404 -0.0070
H -4.830 -4.860 0.083 0.0448 0.0484 -0.0117
H -0.333 -4.342 2.140 -0.0101 -0.0075 0.0167
H 0.043 -4.992 -1.235 -0.0184 0.0089 0.0345
H 1.290 -0.691 3.796 -0.0127 -0.0114 0.0256
H 4.129 2.964 3.393 -0.0117 -0.0076 -0.0227
H 4.291 2.034 -4.655 -0.0250 -0.0251 0.0180
H 1.480 -1.796 -4.214 0.0021 0.0106 0.0171
H -3.705 1.168 1.273 0.0065 -0.0480 -0.0208
H -7.659 0.809 3.502 0.0202 -0.0344 -0.0183
H -8.060 -2.656 2.407 0.0309 0.0159 0.0205

Bond to hydrogen, length, relaxed length, force on H away from its neighbour:
C3–H18 2.422 2.062 -0.0668
C4–H19 2.000 2.058 0.0160
C4–H20 2.226 2.059 -0.0360
C6–H21 1.966 2.045 0.0299
C7–H22 2.125 2.039 -0.0262
C13–H23 2.165 2.042 -0.0344
C14–H24 2.119 2.042 -0.0200
C15–H25 2.222 2.048 -0.0433
C16–H26 2.186 2.044 -0.0435
C16–H27 2.165 2.045 -0.0355

# CC(=O)O[C@@H](CCl)B(O)O

Energy above the relaxed shape: 0.3337 hartree

18
positions, forces
C 4.369 1.154 -2.866 -0.0129 -0.0649 -0.0877
C 2.438 1.304 -0.557 0.0101 -0.0986 -0.2357
O 3.038 2.730 0.872 -0.0075 0.0885 0.1453
O -0.015 -0.048 -1.493 0.0894 0.0550 0.0543
C -1.720 0.617 0.530 0.0347 -0.0461 0.0232
C -4.037 0.129 -0.719 -0.1340 -0.1495 0.0892
Cl -4.672 1.729 -3.065 -0.0338 0.1273 -0.1429
B -1.136 -1.536 2.590 0.1080 0.0969 0.0473
O 1.374 -1.086 4.328 -0.1642 -0.1634 0.0511
O -2.767 -2.986 3.487 -0.1205 0.1317 -0.2145
H 3.303 0.936 -5.041 0.0166 -0.0167 0.0655
H 5.188 2.819 -3.661 0.0100 0.0283 0.0305
H 6.046 -0.346 -2.884 -0.0440 0.0283 0.0089
H -1.304 2.556 1.272 -0.0153 -0.0128 -0.0102
H -5.906 -0.003 0.588 0.0486 0.0122 -0.0145
H -4.765 -2.033 -1.877 0.0493 0.0353 0.0542
H 2.074 0.000 3.437 0.1046 0.1471 -0.1026
H -2.492 -3.931 4.610 0.0609 -0.1985 0.2387

Bond to hydrogen, length, relaxed length, force on H away from its neighbour:
C1–H11 2.432 2.049 -0.0644
C1–H12 2.019 2.053 0.0154
C1–H13 2.250 2.058 -0.0517
C5–H14 2.117 2.064 -0.0183
C6–H15 2.284 2.050 -0.0488
C6–H16 2.558 2.052 -0.0684
O9–H17 1.569 1.829 0.2067
O10–H18 1.493 1.815 0.3164